## Calculated enthalpies of isomers (isolated molecules, 298.15 K)

### C6H10O3 (±1.7 kJ/mol)

| isomer | enthalpy above the lowest of these (kJ/mol) |
| --- | --- |
| CC(=O)CCCOC=O | 0.0 |
| C=CCCCC(=O)OO | 265.9 |

### C11H14N2O5S (±3 kJ/mol)

| isomer | enthalpy above the lowest of these (kJ/mol) |
| --- | --- |
| COc1cc(C(C)=O)c(N)c(C(N)=O)c1S(C)(=O)=O | 0.0 |
| NC(=O)c1occ([N+](=O)[O-])c1CO[C@H]1CCCSC1 | 288.3 |
| CO[C@]1(N)CO[C@H](C#Cc2cc(S(N)(=O)=O)co2)C1 | 314.9 |

### C7H14O2 (±0.8 kJ/mol)

| isomer | enthalpy above the lowest of these (kJ/mol) |
| --- | --- |
| CCOCO[C@H]1C[C@@H]1C | 0.0 |
| CCOCO[C@H]1C[C@H]1C | 2.5 |

### C4H7BN2O2 (±0.8 kJ/mol)

| isomer | enthalpy above the lowest of these (kJ/mol) |
| --- | --- |
| C/N=C(\C#N)CB(O)O | 0.0 |
| C/N=C(/C#N)CB(O)O | 28.2 |

### C12H19BCl2F3NO2S (±1.3 kJ/mol)

| isomer | enthalpy above the lowest of these (kJ/mol) |
| --- | --- |
| OB(O)N1[C@H](S)CC[C@](Cl)(C(F)(F)F)C[C@@H]2C[C@H](Cl)CC[C@H]21 | 0.0 |
| OB(O)N1[C@H](S)CC[C@@](Cl)(C(F)(F)F)C[C@@H]2C[C@H](Cl)CC[C@H]21 | 13.1 |
| OB(O)N1[C@H](S)CC[C@@](Cl)(C(F)(F)F)C[C@H]2C[C@H](Cl)CC[C@H]21 | 19.7 |
| OB(O)N1[C@H](S)CC[C@](Cl)(C(F)(F)F)C[C@H]2C[C@H](Cl)CC[C@H]21 | 33.9 |

### C7H9F3 (±0.8 kJ/mol)

| isomer | enthalpy above the lowest of these (kJ/mol) |
| --- | --- |
| FC(F)(F)C/C=C/C1CC1 | 0.0 |
| FC(F)(F)C/C=C\C1CC1 | 5.4 |